## Bonds broken and formed (computed, gas phase, 298.15 K, bond dissociation enthalpies in kJ/mol, from a machine-learned potential, ±2 kJ/mol)

COCC#CCSC + chlorine, ClCl → COCCl + CSCC#CCl: ΔH -66 kJ/mol
  broken: C-C in COCC#CCSC 500, Cl-Cl in chlorine, ClCl 242
  formed: C-Cl in COCCl 349, C-Cl in CSCC#CCl 459

COCC#CC[N+](=O)[O-] + ammonia, N → N[N+](=O)[O-] + CC#CCOC: ΔH 46 kJ/mol
  broken: N-C in COCC#CC[N+](=O)[O-] 193, N-H in ammonia, N 449
  formed: N-N in N[N+](=O)[O-] 215, C-H in CC#CCOC 381

CP(C)C#CCN + hydrogen chloride, Cl → NCl + CC#CP(C)C: ΔH 103 kJ/mol
  broken: N-C in CP(C)C#CCN 301, Cl-H in hydrogen chloride, Cl 431
  formed: N-Cl in NCl 256, C-H in CC#CP(C)C 373

CP(C)C#CCc1ccc(C(F)(F)F)cc1 + hydrogen fluoride, F → FCc1ccc(C(F)(F)F)cc1 + dimethylphosphinoacetylene, C#CP(C)C: ΔH 71 kJ/mol
  broken: C-C in CP(C)C#CCc1ccc(C(F)(F)F)cc1 431, F-H in hydrogen fluoride, F 570
  formed: C-F in FCc1ccc(C(F)(F)F)cc1 413, C-H in dimethylphosphinoacetylene, C#CP(C)C 517